Tautomeric equilibria, computed (isolated molecules, 298.15 K, machine-learned potential, ±0.4 kcal/mol)

tautomer A: tautomer B | ΔH (A to B) (kcal/mol) | ΔG (A to B) (kcal/mol) | B at equilibrium (%)
CC(Br)CC=CO: CC(Br)CCC=O | -8.8 | -8.9 | >99
CC(Br)CC=[N+]([O-])O: CC(Br)CC[N+](=O)[O-] | -11.3 | -11.0 | >99
CC(C#N)CC=C(N)O: CC(C#N)CCC(N)=O | -23.1 | -23.5 | >99
CC(C#N)CCC(=N)O: CC(C#N)CCC(N)=O | -12.5 | -13.0 | >99